Computed conformers (gas phase, atoms numbered as in the SMILES, hydrogens last, ±0.4 kJ/mol)

CC(=O)NCO[C@@H](c1ccccc1)c1nonc1OC1(F)CC1:

conformer	shape	relative energy (kJ/mol)
1	C1-C2-N4-C5 177°; C2-N4-C5-O6 99°; N4-C5-O6-C7 -69°; C5-O6-C7-C8 174°; O6-C7-C8-C9 34°	0.0
2	C1-C2-N4-C5 174°; C2-N4-C5-O6 -84°; N4-C5-O6-C7 171°; C5-O6-C7-C8 171°; O6-C7-C8-C9 33°	3.3
3	C1-C2-N4-C5 19°; C2-N4-C5-O6 69°; N4-C5-O6-C7 177°; C5-O6-C7-C8 60°; O6-C7-C8-C9 56°	17.0
4	C1-C2-N4-C5 -171°; C2-N4-C5-O6 84°; N4-C5-O6-C7 86°; C5-O6-C7-C8 -53°; O6-C7-C8-C9 100°	21.2
5	C1-C2-N4-C5 15°; C2-N4-C5-O6 73°; N4-C5-O6-C7 179°; C5-O6-C7-C8 166°; O6-C7-C8-C9 -134°	22.9

CS(=O)(=O)c1nccc(CCO)c1Oc1cnns1:

conformer	shape	relative energy (kJ/mol)
1	C1-S2-C5-N6 9°; C8-C9-C10-C11 95°; C9-C10-C11-O12 -64°; C10-C11-O12-H29 173°; C9-C13-O14-C15 -84°	0.0
2	C1-S2-C5-N6 6°; C8-C9-C10-C11 -76°; C9-C10-C11-O12 64°; C10-C11-O12-H29 -175°; C9-C13-O14-C15 -80°	0.7
3	C1-S2-C5-N6 9°; C8-C9-C10-C11 95°; C9-C10-C11-O12 -64°; C10-C11-O12-H29 173°; C9-C13-O14-C15 -83°	1.1
4	C1-S2-C5-N6 8°; C8-C9-C10-C11 99°; C9-C10-C11-O12 -179°; C10-C11-O12-H29 -177°; C9-C13-O14-C15 -83°	4.7
5	C1-S2-C5-N6 -9°; C8-C9-C10-C11 -15°; C9-C10-C11-O12 68°; C10-C11-O12-H29 70°; C9-C13-O14-C15 79°	5.0

FC(F)[C@@H]1CCC=C[C@@H]1Cl:

conformer	shape	relative energy (kJ/mol)
1	F1-C2-C4-C5 -63°	0.0
2	F1-C2-C4-C5 38°	11.1
3	F1-C2-C4-C5 171°	14.8
4	F1-C2-C4-C5 62°	15.5
5	F1-C2-C4-C5 -34°	17.5

19
FC(F)[C@@H]1CCC=C[C@@H]1Cl conformer 1, 0.0 kJ/mol
F 1.8869 2.3053 0.6294
C 1.9274 1.1127 -0.0258
F 2.4682 1.3553 -1.2508
C 0.5255 0.5792 -0.1801
C -0.1366 0.2960 1.1619
C -1.6149 -0.0084 0.9497
C -1.8368 -0.9451 -0.1996
C -0.9008 -1.2497 -1.1010
C 0.4655 -0.6496 -1.0779
Cl 1.6441 -1.9199 -0.5305
H 2.6002 0.4511 0.5154
H -0.0366 1.3635 -0.6990
H -0.0149 1.1482 1.8281
H 0.3556 -0.5622 1.6240
H -2.0456 -0.4393 1.8545
H -2.1652 0.9195 0.7659
H -2.8173 -1.3949 -0.2941
H -1.1064 -1.9605 -1.8897
H 0.8015 -0.4010 -2.0803

19
FC(F)[C@@H]1CCC=C[C@@H]1Cl conformer 2, 11.1 kJ/mol
F 0.7258 2.6966 0.4836
C 1.4820 1.6786 0.0084
F 1.9318 2.0752 -1.2173
C 0.6768 0.4054 -0.1543
C -0.7358 0.6614 -0.6609
C -1.3791 -0.6583 -1.0665
C -1.1529 -1.7272 -0.0400
C -0.2535 -1.6361 0.9420
C 0.6629 -0.4671 1.0947
Cl 0.1785 0.4658 2.5693
H 2.3479 1.5685 0.6617
H 1.2193 -0.1782 -0.9059
H -0.7122 1.3538 -1.5010
H -1.3136 1.1307 0.1358
H -2.4511 -0.5251 -1.2180
H -0.9778 -0.9941 -2.0279
H -1.7614 -2.6206 -0.1055
H -0.1594 -2.4243 1.6768
H 1.6718 -0.8051 1.3249

19
FC(F)[C@@H]1CCC=C[C@@H]1Cl conformer 3, 14.8 kJ/mol
F -2.2919 1.7971 -0.9997
C -2.0319 0.4720 -0.8275
F -2.8579 0.0211 0.1473
C -0.5715 0.2621 -0.4936
C -0.2765 -1.1730 -0.0782
C 1.2294 -1.4100 -0.0985
C 1.9859 -0.2713 0.5190
C 1.4447 0.9153 0.8024
C 0.0176 1.2492 0.5069
Cl -0.8866 1.2873 2.0716
H -2.3090 -0.0412 -1.7492
H -0.0396 0.4654 -1.4312
H -0.7814 -1.8757 -0.7425
H -0.6723 -1.3326 0.9249
H 1.4736 -2.3345 0.4268
H 1.5737 -1.5486 -1.1285
H 3.0331 -0.4332 0.7425
H 2.0322 1.6874 1.2804
H -0.0717 2.2630 0.1272

19
FC(F)[C@@H]1CCC=C[C@@H]1Cl conformer 4, 15.5 kJ/mol
F 1.9945 -0.6261 -0.1754
C 1.2567 -1.1243 0.8501
F 1.1759 -2.4721 0.6555
C -0.1477 -0.5548 0.8869
C -0.9687 -0.8935 -0.3615
C -0.4813 -0.1799 -1.6210
C -0.1026 1.2441 -1.3556
C 0.0349 1.7569 -0.1328
C -0.2094 0.9555 1.1087
Cl 0.9240 1.4821 2.4106
H 1.8090 -0.9522 1.7699
H -0.6081 -1.0395 1.7509
H -1.9991 -0.5923 -0.1605
H -0.9749 -1.9720 -0.5088
H 0.3761 -0.6996 -2.0521
H -1.2680 -0.2089 -2.3770
H 0.0779 1.8820 -2.2119
H 0.3002 2.7959 0.0068
H -1.1896 1.1986 1.5170